## Heats of reaction, computed (gas phase, 298.15 K, from a machine-learned potential, ±4 kJ/mol)

reaction: reaction enthalpy (kJ/mol); ΔG (kJ/mol)
CC(=O)c1nc2ccccc2[nH]1 + nitric acid, O[N+](=O)[O-] ⇌ CC(=O)c1nc2cccc([N+](=O)[O-])c2[nH]1 + water, O: -132; -125
CC(C)(C)c1ccc2nc(Br)[nH]c2c1 + chlorine, ClCl ⇌ CC(C)(CCl)c1ccc2nc(Br)[nH]c2c1 + hydrogen chloride, Cl: -119; -116
CC(C)(C)c1ccc2nc(C(N)=O)[nH]c2c1 + methane, C ⇌ isobutane, CC(C)C + Cc1ccc2nc(C(N)=O)[nH]c2c1: 13; 1
CC(C)(C)c1ccc2nc(N)[nH]c2c1 + chlorine, ClCl ⇌ CC(C)(CCl)c1ccc2nc(N)[nH]c2c1 + hydrogen chloride, Cl: -121; -118
CC(C)(C)c1ccc2nc(S)[nH]c2c1 + methane, C ⇌ ethane, CC + CC(C)c1ccc2nc(S)[nH]c2c1: 16; 9
CC(C)(C)c1ccc2nc([N+](=O)[O-])[nH]c2c1 + 3 hydrogen, [H][H] ⇌ CC(C)(C)c1ccc2nc(N)[nH]c2c1 + 2 water, O: -493; -480
CC(C)(C)c1ccc2nc[nH]c2c1 + chlorine, ClCl ⇌ CC(C)(C)c1cc(Cl)c2nc[nH]c2c1 + hydrogen chloride, Cl: -120; -117
CC(C)(C)c1nc2ccc(C#N)cc2[nH]1 + chlorine, ClCl ⇌ CC(C)(C)c1nc2ccc(C#N)c(Cl)c2[nH]1 + hydrogen chloride, Cl: -118; -115